Reaction thermochemistry (calculated, gas phase, 298.15 K, machine-learned potential, ±0.7 kcal/mol)

| reaction | ΔH (kcal/mol) | Gibbs energy of reaction (kcal/mol) |
| --- | --- | --- |
| N#Cc1ccc(CC(=O)CCO)cc1 + ClCl (chlorine) = N#Cc1ccc(CC(=O)CC(O)Cl)cc1 + Cl (hydrogen chloride) | -33.7 | -32.4 |
| CB(C)COC(F)(F)F + ClCl (chlorine) = CB(C)C(Cl)OC(F)(F)F + Cl (hydrogen chloride) | -27.9 | -27.0 |
| CC(C)CCC(C)C(=O)O + ClCl (chlorine) = CC(CC(Cl)C(C)C)C(=O)O + Cl (hydrogen chloride) | -32.0 | -30.9 |